Bond lengths and angles, calculated (isolated molecules, atoms numbered as in the SMILES, hydrogens last)

C1CC[C@@H]2CNCC[C@H]2SC1:

bond: length (Å)
C1-C2: 1.527
C2-C3: 1.534
C3-C4: 1.530
C4-C5: 1.528
C5-N6: 1.456
N6-C7: 1.455
C7-C8: 1.520
C8-C9: 1.527
C9-S10: 1.816
S10-C11: 1.808
C11-C1: 1.526
C9-C4: 1.529

angle: value (degrees)
C2-C1-C11: 115.0
C1-C2-C3: 115.6
C2-C3-C4: 114.6
C3-C4-C5: 109.9
C3-C4-C9: 114.8
C5-C4-C9: 108.4
C4-C5-N6: 110.6
C5-N6-C7: 111.2
N6-C7-C8: 109.2
C7-C8-C9: 110.5
C8-C9-S10: 107.7
C8-C9-C4: 110.7
S10-C9-C4: 115.1
C9-S10-C11: 99.7

C#CC[C@@H](C)N=[N+]=[N-]:

bond: length (Å)
C1#C2: 1.205
C2-C3: 1.460
C3-C4: 1.525
C4-C5: 1.517
C4-N6: 1.483
N6=N7: 1.232
N7=N8: 1.135

angle: value (degrees)
C1-C2-C3: 178.6
C2-C3-C4: 112.0
C3-C4-C5: 112.6
C3-C4-N6: 105.1
C5-C4-N6: 111.4
C4-N6-N7: 113.7
N6-N7-N8: 174.4

C[Si](C)(C)C(=C=O)CN:

bond: length (Å)
C1-Si2: 1.864
Si2-C3: 1.864
Si2-C4: 1.867
Si2-C5: 1.869
C5=C6: 1.310
C6=O7: 1.165
C5-C8: 1.514
C8-N9: 1.463

angle: value (degrees)
C1-Si2-C3: 109.9
C1-Si2-C4: 109.5
C1-Si2-C5: 111.3
C3-Si2-C4: 111.3
C3-Si2-C5: 106.9
C4-Si2-C5: 107.9
Si2-C5-C6: 117.3
Si2-C5-C8: 122.0
C6-C5-C8: 120.8
C5-C6-O7: 177.5
C5-C8-N9: 109.6

Oc1csc(Cl)n1:

bond: length (Å)
O1-C2: 1.346
C2:C3: 1.362
C3:S4: 1.718
S4:C5: 1.713
C5-Cl6: 1.705
C5:N7: 1.297
N7:C2: 1.368

angle: value (degrees)
O1-C2-C3: 124.4
O1-C2-N7: 118.9
C3-C2-N7: 116.8
C2-C3-S4: 108.8
C3-S4-C5: 89.1
S4-C5-Cl6: 120.6
S4-C5-N7: 116.2
Cl6-C5-N7: 123.2
C5-N7-C2: 109.1

COC[C@@H](C=O)[Si](C)(C)C:

bond: length (Å)
C1-O2: 1.409
O2-C3: 1.414
C3-C4: 1.517
C4-C5: 1.489
C5=O6: 1.212
C4-Si7: 1.919
Si7-C8: 1.871
Si7-C9: 1.863
Si7-C10: 1.861

angle: value (degrees)
C1-O2-C3: 111.2
O2-C3-C4: 108.5
C3-C4-C5: 111.5
C3-C4-Si7: 111.7
C5-C4-Si7: 108.8
C4-C5-O6: 124.6
C4-Si7-C8: 108.3
C4-Si7-C9: 107.7
C4-Si7-C10: 109.9
C8-Si7-C9: 109.7
C8-Si7-C10: 109.1
C9-Si7-C10: 112.1

C[Si](C)(C)[C@@H](O)[C@@H](C=O)c1cc2n[nH]nc2nc1CO:

bond: length (Å)
C1-Si2: 1.863
Si2-C3: 1.871
Si2-C4: 1.866
Si2-C5: 1.903
C5-O6: 1.428
C5-C7: 1.540
C7-C8: 1.517
C8=O9: 1.208
C7-C10: 1.518
C10:C11: 1.374
C11:C12: 1.406
C12:N13: 1.347
N13:N14: 1.321
N14:N15: 1.320
N15:C16: 1.347
C16:N17: 1.348
N17:C18: 1.314
C18-C19: 1.514
C19-O20: 1.401
C18:C10: 1.449
C16:C12: 1.406

angle: value (degrees)
C1-Si2-C3: 109.8
C1-Si2-C4: 109.8
C1-Si2-C5: 105.7
C3-Si2-C4: 111.3
C3-Si2-C5: 109.5
C4-Si2-C5: 110.7
Si2-C5-O6: 105.5
Si2-C5-C7: 117.8
O6-C5-C7: 112.8
C5-C7-C8: 111.6
C5-C7-C10: 118.2
C8-C7-C10: 112.3
C7-C8-O9: 123.8
C7-C10-C11: 117.5